Conformers (computed, isolated molecules, atoms numbered as in the SMILES, hydrogens last, ±0.1 kcal/mol)

**C=C[C@]1(C(N)=O)C[C@H]2OC[C@@H](F)[C@]2(O)C1**

conformer: shape | energy above the lowest (kcal/mol)
1: C1-C2-C3-C4 114°; C2-C3-C4-N5 -26°; C3-C4-N5-H19 -175°; C11-C13-O14-H27 -160°; hydrogen bond O14-H···O6 1.86 Å | 0.00
2: C1-C2-C3-C4 -147°; C2-C3-C4-N5 168°; C3-C4-N5-H19 9°; C11-C13-O14-H27 64°; hydrogen bond N5-H···O14 2.01 Å | 0.78
3: C1-C2-C3-C4 135°; C2-C3-C4-N5 174°; C3-C4-N5-H19 -177°; C11-C13-O14-H27 63°; hydrogen bond N5-H···O14 2.02 Å | 0.85
4: C1-C2-C3-C4 -12°; C2-C3-C4-N5 -80°; C3-C4-N5-H19 173°; C11-C13-O14-H27 -74° | 2.53
5: C1-C2-C3-C4 127°; C2-C3-C4-N5 -77°; C3-C4-N5-H19 172°; C11-C13-O14-H27 -73° | 2.67

**C1C[C@H]2CCN[C@H]2CCN1**

1: differs in other angles | 0.00
2: differs in other angles | 1.30
3: differs in other angles | 2.13
4: differs in other angles | 2.86
5: differs in other angles | 2.95

**C1C[C@H]2CCN[C@@H]2CCN1**

1: differs in other angles | 0.00
2: differs in other angles | 0.78
3: differs in other angles | 5.49